# Proton affinities (computed, isolated molecules, 298.15 K, ±0.6 kcal/mol)

## O=C(CF)OO[N+](=O)[O-]

ion formed: atom | proton affinity (kcal/mol)
- O=[N+]([O-])OOC(=[OH+])CF: O | 176.0

## N#Cc1ccc(C2CC2C(F)F)cc1

- [NH+]#Cc1ccc(C2CC2C(F)F)cc1: N | 196.5

## O=CCC=Cc1cccc(C(=O)O)c1

- O=CCC=Cc1cccc(C(O)=[OH+])c1: O | 200.2
- O=C(O)c1cccc(C=CCC=[OH+])c1: O | 194.7
- O=CCC=Cc1cccc(C(=O)[OH2+])c1: O | 192.8

## CC(C)(C)C(N)(O)CB(O)O

- CC(C)(C)C([NH3+])(O)CB(O)O: N | 226.0